Deprotonation enthalpies, computed (isolated molecules, 298.15 K, ±0.5 kcal/mol)

NCCOC(=O)NCS

| ion formed | atom | deprotonation enthalpy (kcal/mol) |
| --- | --- | --- |
| NCCOC(=O)NC[S-] | S | 343.1 |
| NCCOC(=O)[N-]CS | N | 348.6 |
| [NH-]CCOC(=O)NCS | N | 388.7 |

CON1CCC(O)CC1=O

| ion formed | atom | deprotonation enthalpy (kcal/mol) |
| --- | --- | --- |
| CON1CCC(O)[CH-]C1=O | C | 359.8 |
| CON1CCC([O-])CC1=O | O | 363.0 |

CC(C)(Cl)c1c(NC(=O)c2ccnnn2)ccc2c1CCCC2

| ion formed | atom | deprotonation enthalpy (kcal/mol) |
| --- | --- | --- |
| CC(C)(Cl)c1c([N-]C(=O)c2ccnnn2)ccc2c1CCCC2 | N | 335.5 |

CS(=O)(=O)N1CCN(C#N)CC1

| ion formed | atom | deprotonation enthalpy (kcal/mol) |
| --- | --- | --- |
| [CH2-]S(=O)(=O)N1CCN(C#N)CC1 | C | 356.0 |

C=CC(CC(C)=O)NC=CCN

| ion formed | atom | deprotonation enthalpy (kcal/mol) |
| --- | --- | --- |
| C=CC([CH-]C(C)=O)NC=CCN | C | 352.7 |
| C=CC(CC([CH2-])=O)NC=CCN | C | 353.9 |
| C=CC(CC(C)=O)[N-]C=CCN | N | 357.7 |

C=CC(OCC=CC#CC)[N+](=O)[O-]

| ion formed | atom | deprotonation enthalpy (kcal/mol) |
| --- | --- | --- |
| C=C[C-](OCC=CC#CC)[N+](=O)[O-] | C | 344.3 |

NC(=O)c1ccnc(Br)c1C(=O)O

| ion formed | atom | deprotonation enthalpy (kcal/mol) |
| --- | --- | --- |
| NC(=O)c1ccnc(Br)c1C(=O)[O-] | O | 318.6 |
| [NH-]C(=O)c1ccnc(Br)c1C(=O)O | N | 331.8 |

CC(=O)C1=CCCC1Cl

| ion formed | atom | deprotonation enthalpy (kcal/mol) |
| --- | --- | --- |
| [CH2-]C(=O)C1=CCCC1Cl | C | 361.4 |

NC(=S)NC=O

| ion formed | atom | deprotonation enthalpy (kcal/mol) |
| --- | --- | --- |
| [NH-]C(=S)NC=O | N | 335.7 |
| NC(=S)[N-]C=O | N | 337.8 |

COC1CCC(C=O)CC1C(C)(C)C

| ion formed | atom | deprotonation enthalpy (kcal/mol) |
| --- | --- | --- |
| COC1CC[C-](C=O)CC1C(C)(C)C | C | 361.6 |

N#CC1CCCC(CN)N1

| ion formed | atom | deprotonation enthalpy (kcal/mol) |
| --- | --- | --- |
| N#CC1CCCC(CN)[N-]1 | N | 368.9 |
| N#C[C-]1CCCC(CN)N1 | C | 373.7 |
| N#CC1CCCC(C[NH-])N1 | N | 383.4 |

CSC1CC(S(C)(=O)=O)CCC1=O

| ion formed | atom | deprotonation enthalpy (kcal/mol) |
| --- | --- | --- |
| CS[C-]1CC(S(C)(=O)=O)CCC1=O | C | 347.7 |
| CSC1CC(S(C)(=O)=O)C[CH-]C1=O | C | 353.6 |
| [CH2-]S(=O)(=O)C1CCC(=O)C(SC)C1 | C | 358.1 |
| CSC1C[C-](S(C)(=O)=O)CCC1=O | C | 360.1 |